Computed conformers (isolated molecules, atoms numbered as in the SMILES, hydrogens last, ±0.004 eV)

COc1ccc([C@@H]2CC[C@H](C(C)(C)C)CC2)cc1

conformer,shape,relative energy (eV)
1,C1-O2-C3-C4 0°; C5-C6-C7-C8 -119°; C9-C10-C11-C12 68°; C6 on C7 equatorial; C11 on C10 axial,0.000
2,C1-O2-C3-C4 -1°; C5-C6-C7-C8 48°; C9-C10-C11-C12 157°; C6 on C7 equatorial; C11 on C10 axial,0.009
3,C1-O2-C3-C4 -2°; C5-C6-C7-C8 46°; C9-C10-C11-C12 55°; C6 on C7 equatorial; C11 on C10 axial,0.025
4,C1-O2-C3-C4 1°; C5-C6-C7-C8 -112°; C9-C10-C11-C12 68°,0.027
5,C1-O2-C3-C4 1°; C5-C6-C7-C8 69°; C9-C10-C11-C12 -53°,0.034

C[Si](C)(C)C[C@H](CC=O)B(O)O

conformer,shape,relative energy (eV)
1,C1-Si2-C5-C6 70°; Si2-C5-C6-C7 -158°; C5-C6-C7-C8 164°; C6-C7-C8-O9 4°; C5-C6-B10-O11 20°; hydrogen bond O12-H···O9 1.96 Å,0.000
2,C1-Si2-C5-C6 -61°; Si2-C5-C6-C7 -169°; C5-C6-C7-C8 71°; C6-C7-C8-O9 10°; C5-C6-B10-O11 -135°,0.136
3,C1-Si2-C5-C6 57°; Si2-C5-C6-C7 -160°; C5-C6-C7-C8 161°; C6-C7-C8-O9 3°; C5-C6-B10-O11 20°; hydrogen bond O12-H···O9 1.97 Å,0.142

O=C=C(CC(F)F)C1CCC1

conformer,shape,relative energy (eV)
1,C2-C3-C4-C5 105°; C3-C4-C5-F6 176°; C2-C3-C8-C9 4°,0.000
2,C2-C3-C4-C5 -102°; C3-C4-C5-F6 60°; C2-C3-C8-C9 -118°,0.019
3,C2-C3-C4-C5 -95°; C3-C4-C5-F6 -59°; C2-C3-C8-C9 -13°,0.053
4,C2-C3-C4-C5 47°; C3-C4-C5-F6 179°; C2-C3-C8-C9 109°,0.072

O=C(N[C@H]1CC[C@H]2CCCC[C@@H]2SC1)c1cnccn1

conformer,shape,relative energy (eV)
1,O1-C2-N3-C4 -1°; C2-N3-C4-C5 158°; O1-C2-C15-C16 -1°; C6 on C7 equatorial; S13 on C12 equatorial,0.000
2,O1-C2-N3-C4 0°; C2-N3-C4-C5 -72°; O1-C2-C15-C16 -1°; C6 on C7 equatorial; S13 on C12 equatorial,0.062
3,O1-C2-N3-C4 2°; C2-N3-C4-C5 97°; O1-C2-C15-C16 2°; C6 on C7 equatorial; S13 on C12 equatorial,0.106
4,O1-C2-N3-C4 0°; C2-N3-C4-C5 156°; O1-C2-C15-C16 -2°,0.216
5,O1-C2-N3-C4 -1°; C2-N3-C4-C5 157°; O1-C2-C15-C16 -2°,0.241

O=C(N[C@H]1CC[C@@H]2CCCC[C@H]2SC1)c1cnccn1

conformer,shape,relative energy (eV)
1,O1-C2-N3-C4 3°; C2-N3-C4-C5 84°; O1-C2-C15-C16 1°; C6 on C7 equatorial; S13 on C12 equatorial,0.000
2,O1-C2-N3-C4 4°; C2-N3-C4-C5 81°; O1-C2-C15-C16 3°,0.001
3,O1-C2-N3-C4 -1°; C2-N3-C4-C5 129°; O1-C2-C15-C16 -3°,0.029
4,O1-C2-N3-C4 6°; C2-N3-C4-C5 89°; O1-C2-C15-C16 1°,0.041
5,O1-C2-N3-C4 -1°; C2-N3-C4-C5 157°; O1-C2-C15-C16 -2°,0.083

O=C(N[C@H]1CC[C@@H]2CCCC[C@@H]2SC1)c1cnccn1

conformer,shape,relative energy (eV)
1,O1-C2-N3-C4 3°; C2-N3-C4-C5 90°; O1-C2-C15-C16 4°; C6 on C7 equatorial; S13 on C12 axial,0.000
2,O1-C2-N3-C4 4°; C2-N3-C4-C5 84°; O1-C2-C15-C16 3°,0.174
3,O1-C2-N3-C4 -6°; C2-N3-C4-C5 160°; O1-C2-C15-C16 -1°; C6 on C7 equatorial; S13 on C12 axial,0.177
4,O1-C2-N3-C4 -2°; C2-N3-C4-C5 -62°; O1-C2-C15-C16 0°,0.198
5,O1-C2-N3-C4 4°; C2-N3-C4-C5 81°; O1-C2-C15-C16 2°,0.246